Proton affinities (computed, isolated molecules, 298.15 K, ±0.6 kcal/mol):

O=C(C=Cc1ccco1)CCO

ion formed: atom, proton affinity (kcal/mol)
- OCCC(=[OH+])C=Cc1ccco1: O, 221.7

ON=Cc1ccnc(B(O)O)n1

- ON=Cc1ccnc(B(O)O)[nH+]1: N, 222.3
- ON=Cc1cc[nH+]c(B(O)O)n1: N, 222.2
- OB(O)c1nccc(C=N[OH2+])n1: O, 173.2

C#CCC(Cl)CCS

- C#CCC(Cl)CC[SH2+]: S, 191.0

CC(=O)Oc1ccc2ccc(C)nc2c1

- CC(=O)Oc1ccc2ccc(C)[nH+]c2c1: N, 232.9
- CC(=[OH+])Oc1ccc2ccc(C)nc2c1: O, 202.8
- CC(=O)[OH+]c1ccc2ccc(C)nc2c1: O, 183.6

C(=Nc1nnc[nH]1)C1(Sc2ccn[nH]2)CCCCCC1

- C(=Nc1nnc[nH]1)C1(Sc2cc[nH+][nH]2)CCCCCC1: N, 231.3
- C(=Nc1[nH]cn[nH+]1)C1(Sc2ccn[nH]2)CCCCCC1: N, 230.2
- C(=Nc1n[nH+]c[nH]1)C1(Sc2ccn[nH]2)CCCCCC1: N, 229.5
- C(=[NH+]c1nnc[nH]1)C1(Sc2ccn[nH]2)CCCCCC1: N, 215.5
- C(=Nc1nnc[nH]1)C1([SH+]c2ccn[nH]2)CCCCCC1: S, 199.6

O=[N+]([O-])PCC1CO1

- O=[N+]([O-])PCC1C[OH+]1: O, 197.8
- O=[N+]([O-])[PH2+]CC1CO1: P, 188.9

C=C(C)CC(F)=S

- C=C(C)CC(F)=[SH+]: S, 189.2

C#CCOc1cccc(C(=O)O)c1

- C#CCOc1cccc(C(O)=[OH+])c1: O, 199.5
- C#CC[OH+]c1cccc(C(=O)O)c1: O, 185.0

CC(=O)NCP(C)c1cccc(C)c1[N+](=O)[O-]

- CC(=O)NC[PH+](C)c1cccc(C)c1[N+](=O)[O-]: P, 232.9
- CC(=[OH+])NCP(C)c1cccc(C)c1[N+](=O)[O-]: O, 223.6

CN(C)COC(=O)C(N)S(C)(=O)=O

- C[NH+](C)COC(=O)C(N)S(C)(=O)=O: N, 222.7

CS(=O)(=O)C(O)C(=O)OCC(=O)O

- CS(=O)(=[OH+])C(O)C(=O)OCC(=O)O: O, 206.6
- CS(=O)(=O)C(O)C(=O)OCC(O)=[OH+]: O, 200.9
- CS(=O)(=O)C(O)C(=[OH+])OCC(=O)O: O, 196.2
- CS(=O)(=O)C(O)C(=O)[OH+]CC(=O)O: O, 181.1